# Calculated bond strengths of CSC(C)CCC(C)=O (isolated molecules, 298.15 K, ±2 kJ/mol)

{"bond": "C-S", "radicals_formed": "C[S] + C[CH]CCC(C)=O", "bond_dissociation_enthalpy_kj_per_mol": 307.8}
{"bond": "C-S", "radicals_formed": "[CH3] + CC(=O)CCC(C)[S]", "bond_dissociation_enthalpy_kj_per_mol": 309.7}
{"bond": "C-C", "radicals_formed": "CS[CH]CCC(C)=O + [CH3]", "bond_dissociation_enthalpy_kj_per_mol": 349.3}
{"bond": "C-C", "radicals_formed": "C[CH]SC + [CH2]CC(C)=O", "bond_dissociation_enthalpy_kj_per_mol": 349.6}
{"bond": "C-C", "radicals_formed": "[CH2]C(C)SC + [CH2]C(C)=O", "bond_dissociation_enthalpy_kj_per_mol": 353.4}
{"bond": "C-C", "radicals_formed": "[CH2]CC(C)SC + C[C]=O", "bond_dissociation_enthalpy_kj_per_mol": 357.2}
{"bond": "C-C", "radicals_formed": "CSC(C)CC[C]=O + [CH3]", "bond_dissociation_enthalpy_kj_per_mol": 358.3}
{"bond": "C-H", "radicals_formed": "CSC(C)C[CH]C(C)=O + [H]", "bond_dissociation_enthalpy_kj_per_mol": 385.0}
{"bond": "C-H", "radicals_formed": "CS[C](C)CCC(C)=O + [H]", "bond_dissociation_enthalpy_kj_per_mol": 392.9}
{"bond": "C-H", "radicals_formed": "[CH2]SC(C)CCC(C)=O + [H]", "bond_dissociation_enthalpy_kj_per_mol": 396.6}
{"bond": "C-H", "radicals_formed": "[CH2]C(=O)CCC(C)SC + [H]", "bond_dissociation_enthalpy_kj_per_mol": 404.3}
{"bond": "C-H", "radicals_formed": "CSC(C)[CH]CC(C)=O + [H]", "bond_dissociation_enthalpy_kj_per_mol": 410.3}
{"bond": "C-H", "radicals_formed": "[CH2]C(CCC(C)=O)SC + [H]", "bond_dissociation_enthalpy_kj_per_mol": 420.3}